Computed conformers (gas phase, atoms numbered as in the SMILES, hydrogens last, ±0.004 eV)

C(=N/c1cnn[nH]1)/N1CSC[C@@H]2CCCC[C@@H]21

| conformer | shape | energy above the lowest (eV) |
| --- | --- | --- |
| 1 | C1-N2-C3-C4 80°; N2-C1-N8-C9 -164°; C11 on C12 axial; N8 on C17 equatorial | 0.000 |
| 2 | C1-N2-C3-C4 103°; N2-C1-N8-C9 12°; C11 on C12 axial; N8 on C17 equatorial | 0.009 |
| 3 | C1-N2-C3-C4 110°; N2-C1-N8-C9 -179°; C11 on C12 axial; N8 on C17 equatorial | 0.021 |
| 4 | C1-N2-C3-C4 45°; N2-C1-N8-C9 30°; C11 on C12 axial; N8 on C17 equatorial | 0.040 |
| 5 | C1-N2-C3-C4 -67°; N2-C1-N8-C9 2°; C11 on C12 axial; N8 on C17 equatorial | 0.042 |

C(=N/c1cnn[nH]1)/N1CSC[C@@H]2CCCC[C@H]21

| conformer | shape | energy above the lowest (eV) |
| --- | --- | --- |
| 1 | C1-N2-C3-C4 27°; N2-C1-N8-C9 49°; C11 on C12 equatorial; N8 on C17 equatorial | 0.000 |
| 2 | C1-N2-C3-C4 86°; N2-C1-N8-C9 170°; C11 on C12 equatorial; N8 on C17 equatorial | 0.032 |
| 3 | C1-N2-C3-C4 -63°; N2-C1-N8-C9 177°; C11 on C12 equatorial; N8 on C17 equatorial | 0.035 |
| 4 | C1-N2-C3-C4 41°; N2-C1-N8-C9 31°; C11 on C12 equatorial; N8 on C17 equatorial | 0.167 |
| 5 | C1-N2-C3-C4 169°; N2-C1-N8-C9 136°; C11 on C12 equatorial; N8 on C17 equatorial | 0.170 |

C(=N\c1cnn[nH]1)/N1CSC[C@@H]2CCCC[C@@H]21

| conformer | shape | energy above the lowest (eV) |
| --- | --- | --- |
| 1 | C1-N2-C3-C4 27°; N2-C1-N8-C9 3°; C11 on C12 equatorial; N8 on C17 axial | 0.000 |
| 2 | C1-N2-C3-C4 -30°; N2-C1-N8-C9 3°; C11 on C12 equatorial; N8 on C17 axial | 0.005 |
| 3 | C1-N2-C3-C4 31°; N2-C1-N8-C9 -172°; C11 on C12 axial; N8 on C17 equatorial | 0.075 |
| 4 | C1-N2-C3-C4 -24°; N2-C1-N8-C9 -175°; C11 on C12 axial; N8 on C17 equatorial | 0.084 |
| 5 | C1-N2-C3-C4 25°; N2-C1-N8-C9 1°; C11 on C12 axial; N8 on C17 equatorial | 0.107 |

C[S@@](=O)[C@@H]1O[C@@H]1Cc1ccccc1

| conformer | shape | energy above the lowest (eV) |
| --- | --- | --- |
| 1 | C1-S2-C4-O5 -61°; O5-C6-C7-C8 -161°; C6-C7-C8-C9 99° | 0.000 |
| 2 | C1-S2-C4-O5 167°; O5-C6-C7-C8 -149°; C6-C7-C8-C9 120° | 0.053 |

C[S@@](=O)[C@@H]1O[C@H]1Cc1ccccc1

| conformer | shape | energy above the lowest (eV) |
| --- | --- | --- |
| 1 | C1-S2-C4-O5 -59°; O5-C6-C7-C8 161°; C6-C7-C8-C9 81° | 0.000 |
| 2 | C1-S2-C4-O5 -59°; O5-C6-C7-C8 157°; C6-C7-C8-C9 -99° | 0.001 |
| 3 | C1-S2-C4-O5 -58°; O5-C6-C7-C8 159°; C6-C7-C8-C9 76° | 0.001 |
| 4 | C1-S2-C4-O5 -58°; O5-C6-C7-C8 -81°; C6-C7-C8-C9 -101° | 0.003 |
| 5 | C1-S2-C4-O5 156°; O5-C6-C7-C8 155°; C6-C7-C8-C9 82° | 0.043 |

C[S@@](=O)[C@H]1O[C@H]1Cc1ccccc1

| conformer | shape | energy above the lowest (eV) |
| --- | --- | --- |
| 1 | C1-S2-C4-O5 74°; O5-C6-C7-C8 169°; C6-C7-C8-C9 -68° | 0.000 |
| 2 | C1-S2-C4-O5 70°; O5-C6-C7-C8 -82°; C6-C7-C8-C9 61° | 0.047 |